Reaction enthalpies from bond strengths (calculated, gas phase, 298.15 K, bond dissociation enthalpies in kcal/mol, ±0.5 kcal/mol)

CC(C)C=CCO + O -> CC(C)(O)C=CCO + [H][H]
Broken: C-H in CC(C)C=CCO 83.0, O-H in O 118.6
Formed: C-O in CC(C)(O)C=CCO 81.4, H-H in [H][H] 104.1
ΔH = 201.6 - 185.5 = 16.1 kcal/mol